# Calculated vibrations (isolated molecules, harmonic)

## CP(C)C(=O)/C=C/[C@@H](O)CC(=O)O, C8H13O4P

Vibrational wavenumbers, cm⁻¹: 26, 40, 50, 60, 71, 103, 141, 160, 176, 189, 207, 221, 253, 264, 338, 365, 395, 444, 482, 539, 552, 570, 640, 654, 663, 689, 694, 740, 835, 856, 890, 898, 911, 926, 975, 1009, 1055, 1093, 1119, 1172, 1176, 1217, 1246, 1299, 1314, 1317, 1320, 1334, 1377, 1416, 1450, 1456, 1460, 1464, 1477, 1480, 1682, 1704, 1796, 3021, 3035, 3042, 3057, 3111, 3122, 3132, 3140, 3144, 3148, 3158, 3763, 3771
Zero-point energy: 128.8 kcal/mol
Entropy at 298.15 K (vibrations below 60 cm^-1 counted as 60): 532.0 J/(mol K)
Rotational constants (GHz): 1.692, 0.247, 0.233

## Cc1cc(C(=O)C(C)(C)c2cccnc2)co1, C14H15NO2

Vibrational wavenumbers, cm⁻¹: 36, 41, 52, 80, 116, 134, 152, 176, 222, 243, 259, 286, 292, 304, 325, 353, 377, 391, 408, 482, 516, 587, 615, 624, 635, 664, 696, 730, 770, 793, 815, 825, 850, 900, 934, 946, 961, 966, 977, 1007, 1012, 1024, 1042, 1047, 1058, 1070, 1129, 1144, 1167, 1186, 1193, 1229, 1239, 1246, 1267, 1294, 1324, 1373, 1402, 1410, 1422, 1424, 1451, 1485, 1486, 1490, 1500, 1512, 1513, 1516, 1583, 1615, 1639, 1659, 1720, 3040, 3046, 3049, 3115, 3116, 3127, 3129, 3138, 3148, 3170, 3176, 3184, 3207, 3274, 3282
Zero-point energy: 163.9 kcal/mol
Entropy at 298.15 K (vibrations below 60 cm^-1 counted as 60): 524.4 J/(mol K)
Rotational constants (GHz): 0.708, 0.355, 0.285

## CP(C)N1CC[C@@]2(/C=N/O)C[C@@H]12, C8H15N2OP

Vibrational wavenumbers, cm⁻¹: 36, 61, 106, 117, 166, 187, 203, 215, 228, 247, 258, 303, 330, 381, 386, 433, 457, 479, 501, 652, 680, 717, 752, 795, 820, 849, 861, 884, 911, 937, 960, 963, 967, 981, 996, 1027, 1044, 1050, 1095, 1104, 1204, 1213, 1251, 1262, 1292, 1302, 1308, 1325, 1360, 1365, 1399, 1462, 1463, 1469, 1476, 1482, 1484, 1502, 1533, 1694, 2998, 3025, 3030, 3067, 3097, 3107, 3111, 3115, 3118, 3120, 3133, 3135, 3192, 3227, 3848
Zero-point energy: 142.0 kcal/mol
Entropy at 298.15 K (vibrations below 60 cm^-1 counted as 60): 476.4 J/(mol K)
Rotational constants (GHz): 2.187, 0.376, 0.364

## CP(C)N1CC[C@@]2(/C=N\O)C[C@@H]12, C8H15N2OP

Vibrational wavenumbers, cm⁻¹: 48, 76, 80, 116, 168, 199, 212, 218, 231, 261, 288, 316, 351, 362, 400, 444, 493, 532, 598, 679, 681, 716, 762, 806, 822, 843, 866, 870, 900, 918, 929, 940, 962, 990, 994, 1031, 1053, 1060, 1100, 1102, 1197, 1215, 1237, 1261, 1297, 1309, 1324, 1330, 1347, 1378, 1390, 1410, 1462, 1465, 1474, 1478, 1482, 1498, 1533, 1712, 2987, 3024, 3031, 3047, 3096, 3107, 3113, 3115, 3118, 3134, 3148, 3159, 3234, 3255, 3846
Zero-point energy: 142.4 kcal/mol
Entropy at 298.15 K (vibrations below 60 cm^-1 counted as 60): 471.4 J/(mol K)
Rotational constants (GHz): 1.422, 0.532, 0.459

## COCC[C@@H](C=O)[N+](=O)[O-], C5H9NO4

Vibrational wavenumbers, cm⁻¹: 33, 55, 70, 88, 117, 183, 200, 236, 284, 328, 334, 478, 556, 568, 701, 726, 823, 836, 935, 952, 1047, 1074, 1114, 1148, 1176, 1190, 1224, 1252, 1268, 1294, 1337, 1389, 1402, 1422, 1426, 1471, 1484, 1501, 1515, 1538, 1612, 1791, 2977, 2998, 3004, 3037, 3061, 3082, 3096, 3135, 3148
Zero-point energy: 93.9 kcal/mol
Entropy at 298.15 K (vibrations below 60 cm^-1 counted as 60): 438.2 J/(mol K)
Rotational constants (GHz): 1.723, 0.890, 0.708